Computed positions (Å) and forces (eV/Å, ±0.009), distorted molecules. Atoms in the order of the SMILES, hydrogens last

C=CCC/C(O)=C\CCl

Energy above the relaxed shape: 0.375 eV

C1: at (1.443, -0.617, 2.453); force (-0.009, 0.026, -0.021)
C2: at (1.172, 0.102, 1.364); force (0.010, -0.014, 0.048)
C3: at (0.093, 1.136, 1.285); force (-0.007, -0.018, -0.022)
C4: at (-0.997, 0.766, 0.266); force (-0.007, 0.030, 0.022)
C5: at (-0.490, 0.743, -1.138); force (0.005, 0.008, -0.026)
O6: at (-0.260, 2.014, -1.582); force (0.007, 0.000, -0.016)
C7: at (-0.261, -0.334, -1.900); force (-0.040, 0.076, 0.045)
C8: at (-0.457, -1.731, -1.452); force (-4.492, 3.815, 2.255)
Cl9: at (-2.000, -2.432, -2.089); force (-0.057, -0.021, -0.011)
H10: at (2.229, -1.359, 2.458); force (0.000, -0.002, 0.001)
H11: at (0.889, -0.474, 3.372); force (-0.001, -0.004, -0.006)
H12: at (1.749, -0.068, 0.462); force (0.006, 0.004, -0.014)
H13: at (0.519, 2.100, 1.000); force (0.002, 0.002, -0.003)
H14: at (-0.368, 1.258, 2.266); force (0.001, -0.003, 0.004)
H15: at (-1.436, -0.195, 0.525); force (-0.001, -0.001, -0.001)
H16: at (-1.792, 1.513, 0.309); force (0.003, -0.012, -0.003)
H17: at (0.080, 1.975, -2.480); force (-0.006, 0.003, 0.024)
H18: at (0.071, -0.191, -2.922); force (0.002, -0.009, 0.006)
H19: at (0.230, -2.306, -1.781); force (4.653, -3.957, -2.311)
H20: at (-0.506, -1.826, -0.373); force (-0.068, 0.076, 0.030)

Bond to hydrogen, length, relaxed length, force on H away from its neighbour:
C1–H10 1.081 1.081 0.001
C1–H11 1.083 1.083 -0.005
C2–H12 1.084 1.084 0.014
C3–H13 1.092 1.092 0.003
C3–H14 1.091 1.091 0.003
C4–H15 1.088 1.088 0.001
C4–H16 1.092 1.092 -0.011
O6–H17 0.961 0.961 -0.025
C7–H18 1.084 1.084 -0.006
C8–H19 0.954 1.085 6.530
C8–H20 1.084 1.084 0.026

O=C/N=C/C=C\Cl

Energy above the relaxed shape: 0.900 eV

O1: at (-3.358, -0.456, 1.162); force (1.075, 0.712, -1.001)
C2: at (-2.386, -0.417, 0.446); force (0.352, -1.865, 1.060)
N3: at (-1.099, 0.170, 0.829); force (-8.804, 1.664, 6.314)
C4: at (-0.239, 0.002, 0.066); force (8.020, -2.138, -7.655)
C5: at (1.126, 0.515, 0.287); force (-2.613, 0.543, 2.165)
C6: at (2.142, 0.424, -0.495); force (1.691, -1.436, -2.748)
Cl7: at (2.207, -0.491, -2.029); force (-0.304, 0.618, 0.947)
H8: at (-2.271, -1.121, -0.446); force (-0.319, 1.006, 0.301)
H9: at (-0.338, -0.591, -0.897); force (-0.124, 0.478, 0.674)
H10: at (1.229, 1.066, 1.225); force (0.143, -0.108, -0.311)
H11: at (3.099, 0.796, -0.276); force (0.885, 0.525, 0.254)

Bond to hydrogen, length, relaxed length, force on H away from its neighbour:
C2–H8 1.142 1.107 -0.887
C4–H9 1.135 1.094 -0.811
C5–H10 1.093 1.081 -0.308
C6–H11 1.050 1.078 1.046

CP(C)CC(=O)/C=C(\O)F

Energy above the relaxed shape: 0.189 eV

C1: at (2.028, -0.355, 0.373); force (-1.309, 0.437, -0.569)
P2: at (1.102, -1.632, -0.594); force (0.329, 0.090, 0.282)
C3: at (0.133, -2.372, 0.772); force (-1.228, -0.002, -0.903)
C4: at (-0.190, -0.614, -1.459); force (0.130, 0.430, -0.285)
C5: at (-0.903, 0.376, -0.612); force (0.175, 0.687, 0.779)
O6: at (-1.843, 0.039, 0.145); force (0.060, -0.407, -0.452)
C7: at (-0.427, 1.747, -0.572); force (1.493, -1.009, -1.875)
C8: at (-1.054, 2.587, 0.234); force (-1.612, 2.144, 2.121)
O9: at (-2.045, 2.312, 1.045); force (0.424, -0.796, -0.825)
F10: at (-0.721, 3.888, 0.316); force (-0.015, -1.063, -0.233)
H11: at (1.365, 0.249, 0.994); force (-0.018, -0.067, 0.060)
H12: at (2.717, -0.854, 0.996); force (0.882, -0.620, 0.711)
H13: at (2.560, 0.320, -0.275); force (0.282, 0.144, -0.328)
H14: at (-0.589, -3.091, 0.327); force (0.537, 0.319, 0.352)
H15: at (0.794, -2.887, 1.428); force (0.536, -0.501, 0.458)
H16: at (-0.454, -1.654, 1.342); force (0.068, 0.149, -0.002)
H17: at (-0.902, -1.315, -1.861); force (-0.281, -0.344, -0.143)
H18: at (0.312, -0.115, -2.300); force (-0.138, -0.114, 0.267)
H19: at (0.402, 2.116, -1.201); force (-0.700, -0.394, 0.471)
H20: at (-2.225, 1.283, 0.845); force (0.388, 0.917, 0.115)

Bond to hydrogen, length, relaxed length, force on H away from its neighbour:
C1–H11 1.091 1.090 0.008
C1–H12 1.054 1.089 1.290
C1–H13 1.076 1.089 0.427
C3–H14 1.112 1.089 -0.696
C3–H15 1.064 1.090 0.858
C3–H16 1.089 1.090 0.061
C4–H17 1.077 1.089 0.463
C4–H18 1.099 1.090 -0.319
C7–H19 1.104 1.076 -0.926
O9–H20 1.064 1.026 -0.974

CC(=O)C[C@H]1CCC=C[C@@H]1CC(=O)O

Energy above the relaxed shape: 0.536 eV

C1: at (-2.836, 1.222, 2.420); force (0.883, 0.826, -1.533)
C2: at (-1.408, 1.164, 1.911); force (-0.359, 0.523, -0.669)
O3: at (-0.488, 1.659, 2.511); force (0.407, 0.141, 0.583)
C4: at (-1.215, 0.560, 0.550); force (0.107, 1.537, -1.387)
C5: at (0.221, 0.275, 0.118); force (0.371, 0.549, 2.435)
C6: at (0.855, -0.760, 1.092); force (-0.256, 0.135, -1.063)
C7: at (0.144, -2.096, 1.018); force (-0.613, -0.773, 0.068)
C8: at (-0.138, -2.515, -0.430); force (0.508, 0.004, 2.920)
C9: at (-0.072, -1.649, -1.395); force (0.143, -0.440, -3.582)
C10: at (0.308, -0.220, -1.273); force (-0.740, 0.754, -1.945)
C11: at (1.662, 0.065, -1.937); force (0.057, 0.856, 0.874)
C12: at (1.888, 1.556, -2.203); force (-2.687, -0.630, 0.482)
O13: at (1.009, 2.395, -2.194); force (0.665, -0.327, -0.075)
O14: at (3.138, 1.802, -2.455); force (1.970, 0.700, -0.484)
H15: at (-3.135, 0.237, 2.615); force (-0.780, -1.341, 0.271)
H16: at (-2.859, 1.815, 3.284); force (-0.068, 0.659, 1.276)
H17: at (-3.477, 1.692, 1.661); force (0.099, -0.378, 0.119)
H18: at (-1.838, -0.279, 0.457); force (-0.789, -1.525, -0.050)
H19: at (-1.679, 1.257, -0.219); force (0.475, -0.347, 0.945)
H20: at (0.788, 1.219, 0.255); force (-0.316, -0.439, -0.249)
H21: at (1.886, -0.888, 0.789); force (0.370, -0.169, -0.061)
H22: at (0.873, -0.376, 2.087); force (-0.068, 0.300, 0.669)
H23: at (-0.834, -2.076, 1.567); force (0.716, 0.043, -0.307)
H24: at (0.751, -2.870, 1.530); force (-0.334, 0.312, -0.313)
H25: at (-0.351, -3.538, -0.587); force (-0.354, -0.857, -0.314)
H26: at (-0.237, -2.054, -2.460); force (0.210, 0.843, 1.575)
H27: at (-0.448, 0.327, -1.899); force (0.620, -0.162, 0.471)
H28: at (2.505, -0.267, -1.325); force (-0.138, -0.152, -0.012)
H29: at (1.739, -0.440, -2.874); force (0.075, -0.400, -0.744)
H30: at (3.247, 2.746, -2.658); force (-0.174, -0.243, 0.101)

Bond to hydrogen, length, relaxed length, force on H away from its neighbour:
C1–H15 1.048 1.091 1.534
C1–H16 1.048 1.085 1.426
C1–H17 1.099 1.091 -0.302
C4–H18 1.049 1.093 1.692
C4–H19 1.137 1.096 -1.046
C5–H20 1.110 1.092 -0.566
C6–H21 1.082 1.094 0.390
C6–H22 1.067 1.088 0.731
C7–H23 1.122 1.095 -0.774
C7–H24 1.109 1.092 -0.545
C8–H25 1.057 1.082 0.948
C9–H26 1.151 1.085 -1.784
C10–H27 1.124 1.093 -0.758
C11–H28 1.093 1.091 -0.067
C11–H29 1.067 1.093 0.848
O14–H30 0.972 0.965 -0.277

Fc1ccc(COCOCOC(F)(F)F)cc1

Energy above the relaxed shape: 0.643 eV

F1: at (-0.150, -0.253, 5.542); force (0.334, -0.014, -0.597)
C2: at (0.242, -0.053, 4.252); force (1.322, -3.244, 1.237)
C3: at (1.107, -1.041, 3.650); force (-0.945, 1.829, 0.204)
C4: at (1.513, -0.827, 2.354); force (-0.357, 0.107, 0.750)
C5: at (1.061, 0.305, 1.670); force (0.954, 0.266, -2.825)
C6: at (1.539, 0.512, 0.197); force (-1.036, -0.493, 1.051)
O7: at (1.062, -0.567, -0.640); force (3.060, -0.206, 0.110)
C8: at (-0.246, -0.687, -0.860); force (-2.557, 1.157, 1.828)
O9: at (-0.752, 0.394, -1.641); force (-0.152, 0.216, -0.446)
C10: at (-0.301, 0.390, -2.947); force (0.927, -0.646, -0.099)
O11: at (-0.894, -0.711, -3.692); force (1.219, 0.061, 0.393)
C12: at (-2.039, -0.446, -4.289); force (-0.713, -1.130, 0.206)
F13: at (-2.502, -1.573, -4.842); force (0.340, 0.325, -0.249)
F14: at (-1.905, 0.476, -5.229); force (-0.377, 0.340, -0.206)
F15: at (-2.966, -0.075, -3.413); force (-0.395, 0.753, -0.077)
C16: at (0.208, 1.208, 2.206); force (-0.963, -0.311, 3.042)
C17: at (-0.210, 0.993, 3.601); force (-0.816, 3.363, -3.154)
H18: at (1.448, -1.844, 4.239); force (0.256, -0.845, 0.500)
H19: at (2.171, -1.510, 1.857); force (0.226, -0.274, -0.130)
H20: at (1.138, 1.452, -0.181); force (0.109, 0.060, 0.017)
H21: at (2.637, 0.524, 0.151); force (-0.495, -0.254, -0.224)
H22: at (-0.460, -1.637, -1.337); force (0.136, -0.095, -0.050)
H23: at (-0.834, -0.558, 0.116); force (0.560, -0.469, -1.293)
H24: at (-0.569, 1.346, -3.418); force (0.187, -0.384, 0.232)
H25: at (0.802, 0.153, -2.997); force (-1.204, 0.464, -0.041)
H26: at (-0.181, 2.073, 1.692); force (0.126, -0.025, -0.191)
H27: at (-0.863, 1.748, 4.050); force (0.255, -0.552, 0.012)

Bond to hydrogen, length, relaxed length, force on H away from its neighbour:
C3–H18 1.053 1.080 1.007
C4–H19 1.071 1.082 0.374
C6–H20 1.090 1.091 0.006
C6–H21 1.099 1.088 -0.488
C8–H22 1.084 1.089 0.078
C8–H23 1.147 1.089 -1.440
C10–H24 1.099 1.086 -0.479
C10–H25 1.129 1.088 -1.272
C16–H26 1.079 1.081 0.026
C17–H27 1.095 1.079 -0.528

C=C[C@H](N/C=C/O)[S@](C)=O

Energy above the relaxed shape: 1.231 eV

C1: at (2.325, 0.241, -0.267); force (-2.356, -6.507, -0.410)
C2: at (1.247, -0.647, -0.303); force (1.512, 6.146, -0.029)
C3: at (-0.154, -0.148, -0.399); force (0.475, -2.019, 0.280)
N4: at (-1.055, -0.955, 0.384); force (1.456, -0.565, -0.843)
C5: at (-1.094, -0.788, 1.744); force (-1.756, -1.218, 2.138)
C6: at (-0.267, -0.135, 2.536); force (2.626, 1.572, -2.888)
O7: at (-0.240, 0.000, 3.853); force (-3.487, -2.187, 2.549)
S8: at (-0.726, -0.310, -2.136); force (0.329, -1.736, 0.574)
C9: at (-0.090, 1.166, -2.737); force (1.093, 2.238, 2.800)
O10: at (-2.171, -0.121, -2.019); force (-1.475, 0.099, -0.183)
H11: at (2.239, 1.217, -0.154); force (-0.508, 4.284, 0.376)
H12: at (3.273, -0.218, -0.314); force (1.067, -0.080, 0.058)
H13: at (1.382, -1.634, -0.384); force (0.569, -3.584, -0.243)
H14: at (-0.248, 0.849, -0.115); force (0.034, 2.228, 0.294)
H15: at (-1.955, -0.920, 0.018); force (-1.838, 0.071, -0.983)
H16: at (-1.926, -1.361, 2.236); force (0.675, 0.536, -0.571)
H17: at (0.594, 0.387, 2.048); force (-0.758, -0.397, 0.684)
H18: at (-1.089, -0.549, 4.164); force (2.783, 1.859, -0.484)
H19: at (-0.294, 1.267, -3.735); force (-0.609, 0.114, -2.431)
H20: at (-0.566, 1.996, -2.153); force (0.239, -0.606, -0.606)
H21: at (0.988, 1.242, -2.570); force (-0.069, -0.246, -0.081)

Bond to hydrogen, length, relaxed length, force on H away from its neighbour:
C1–H11 0.986 1.082 4.327
C1–H12 1.054 1.080 0.992
C2–H13 0.999 1.084 3.636
C3–H14 1.041 1.102 2.211
N4–H15 0.972 1.015 2.074
C5–H16 1.124 1.083 -1.023
C6–H17 1.119 1.078 -1.067
O7–H18 1.058 0.960 -3.341
C9–H19 1.024 1.087 2.503
C9–H20 1.121 1.088 -0.866
C9–H21 1.094 1.087 -0.097

C=C(C)[C@H](O)/C=C/C(=O)F

Energy above the relaxed shape: 9.363 eV

C1: at (2.732, 0.217, 0.199); force (-0.293, 2.608, 4.709)
C2: at (1.554, -0.193, 0.090); force (-6.224, -5.217, -4.334)
C3: at (1.244, -1.200, -1.179); force (4.123, 3.597, 0.121)
C4: at (-0.034, -0.114, 0.924); force (19.893, 4.935, 3.279)
O5: at (-0.269, -1.093, 1.505); force (-1.620, -14.372, 9.409)
C6: at (-0.776, 0.659, 0.376); force (-12.985, 12.263, -11.790)
C7: at (-2.084, 0.266, 0.001); force (3.149, -1.929, 2.142)
C8: at (-3.033, 0.942, -0.770); force (-3.403, -0.328, 1.694)
O9: at (-4.230, 0.653, -0.932); force (3.716, 1.345, -0.568)
F10: at (-2.461, 2.142, -0.945); force (-1.350, 1.690, -1.876)
H11: at (2.915, 0.843, 0.998); force (0.547, 1.509, 2.013)
H12: at (3.453, 0.284, -0.437); force (4.092, -0.863, -4.208)
H13: at (2.090, -1.514, -1.918); force (-1.263, 0.542, 1.894)
H14: at (0.703, -1.932, -0.792); force (-1.997, -3.818, 1.369)
H15: at (0.587, -0.603, -1.690); force (-1.710, 1.213, -1.876)
H16: at (0.766, 0.787, 1.747); force (-1.732, -1.062, -0.918)
H17: at (0.454, -1.548, 2.241); force (-2.961, 2.456, -3.662)
H18: at (-0.670, 1.748, -0.273); force (1.249, -3.227, 2.526)
H19: at (-2.284, -0.659, 0.448); force (-1.231, -1.343, 0.077)

Bond to hydrogen, length, relaxed length, force on H away from its neighbour:
C1–H11 1.031 1.081 2.572
C1–H12 0.964 1.081 5.778
C3–H13 1.166 1.087 -2.262
C3–H14 0.989 1.090 4.454
C3–H15 1.024 1.091 2.740
C4–H16 1.459 1.096 -2.123
O5–H17 1.128 0.959 -5.280
C6–H18 1.272 1.082 -3.947
C7–H19 1.047 1.078 1.455

C=CO[C@H](/C=C\C)[S@](C)=O

Energy above the relaxed shape: 4.215 eV

C1: at (-1.855, -0.778, -1.683); force (-9.289, -11.531, 5.263)
C2: at (-1.138, -0.046, -2.300); force (5.863, 10.981, -3.969)
O3: at (-0.279, 0.851, -1.587); force (1.556, -0.236, 0.592)
C4: at (0.148, 0.468, -0.202); force (-0.486, -3.923, -3.976)
C5: at (-0.820, 0.888, 0.727); force (-3.317, 4.385, 3.145)
C6: at (-1.024, 0.461, 2.029); force (3.750, -1.731, -7.666)
C7: at (-0.392, -0.791, 2.414); force (-2.218, -0.657, 4.327)
S8: at (1.770, 1.134, 0.120); force (-1.415, 4.677, -9.378)
C9: at (2.704, 0.220, -1.224); force (-0.191, 4.377, 1.035)
O10: at (2.235, 0.702, 1.314); force (2.898, -3.622, 8.675)
H11: at (-2.583, -1.438, -2.351); force (1.282, 1.610, 1.399)
H12: at (-1.956, -1.196, -0.565); force (0.915, 1.520, -2.669)
H13: at (-1.415, 0.595, -3.235); force (0.887, -2.200, 1.147)
H14: at (0.213, -0.684, -0.248); force (0.220, 1.415, 0.322)
H15: at (-1.360, 1.931, 0.399); force (1.294, -2.623, 0.786)
H16: at (-1.707, 0.945, 2.525); force (-3.391, 2.208, 3.182)
H17: at (-1.278, -1.420, 2.886); force (1.987, 0.592, -0.990)
H18: at (0.195, -0.470, 3.284); force (0.280, -0.731, 0.090)
H19: at (0.252, -1.344, 1.776); force (0.090, -0.124, -0.821)
H20: at (2.530, -0.724, -0.980); force (-0.297, -4.309, 0.646)
H21: at (2.240, 0.540, -2.116); force (-0.288, 0.110, -1.131)
H22: at (3.735, 0.555, -1.132); force (-0.126, -0.188, -0.011)

Bond to hydrogen, length, relaxed length, force on H away from its neighbour:
C1–H11 1.188 1.078 -2.466
C1–H12 1.198 1.078 -3.099
C2–H13 1.167 1.080 -2.338
C4–H14 1.155 1.093 -1.412
C5–H15 1.219 1.083 -3.028
C6–H16 0.973 1.085 5.101
C7–H17 1.185 1.090 -2.195
C7–H18 1.098 1.090 0.007
C7–H19 1.062 1.086 0.612
C9–H20 0.990 1.090 4.318
C9–H21 1.055 1.088 1.116
C9–H22 1.088 1.087 -0.178